Vibrations of C=C[C@H]1CCCc2c(O[C@@H](C)S(C)(=O)=O)cccc21, C15H20O3S, calculated (isolated molecules, harmonic):

Frequencies (harmonic, cm-1): 21, 36, 53, 65, 81, 112, 126, 158, 175, 197, 210, 222, 239, 248, 266, 302, 322, 328, 343, 367, 397, 435, 439, 455, 470, 499, 517, 535, 564, 598, 641, 661, 689, 706, 751, 797, 803, 815, 860, 876, 905, 917, 930, 935, 958, 969, 973, 986, 1005, 1023, 1050, 1062, 1084, 1098, 1119, 1136, 1144, 1156, 1176, 1181, 1190, 1197, 1233, 1256, 1274, 1289, 1291, 1307, 1319, 1328, 1344, 1346, 1355, 1370, 1375, 1379, 1388, 1415, 1459, 1460, 1466, 1487, 1494, 1496, 1498, 1505, 1506, 1509, 1626, 1651, 1690, 3003, 3021, 3028, 3030, 3056, 3064, 3065, 3076, 3085, 3088, 3136, 3137, 3146, 3154, 3170, 3181, 3182, 3189, 3205, 3234
Zero-point energy: 8.861 eV
Entropy at 298.15 K (vibrations below 60 cm^-1 counted as 60): 580.6 J/(mol K)
Rotational constants (GHz): 0.682, 0.207, 0.184